**Computed reaction thermochemistry (gas phase, 298.15 K, ±0.03 eV)**

reaction	type	heat of reaction (eV)
C=CCC=COCF + ClCl → C=CCC=COC(F)Cl + Cl	chlorination of a saturated carbon	-1.323
C=CCC=COCF + C → C=CC + CC=COCF	exchange of groups with methane	0.081
C=CCCOC=C + Br → C=CCCOC(C)Br	addition of hydrogen bromide to the C=C bond	-0.832
C=CCCOC=C + Br → C=COCCCCBr	addition of hydrogen bromide to the C=C bond	-0.767
C=CCCOC=CC(=C)C + Br → C=C(C)C=COCCCCBr	addition of hydrogen bromide to the C=C bond	-0.764
C=CCCOC=CC(=C)C + C → C=C(C)C=COC + C=CCC	exchange of groups with methane	0.237